Geometry, computed (gas phase, Å, at the energy minimum)

S[C@H]1CCC[C@@H](S)O1, C5H10OS2

Rotational constants (GHz): 2.275, 0.921, 0.686

18
S[C@H]1CCC[C@@H](S)O1
C 0.088 0.327 1.512
C 0.802 1.180 0.470
S 0.980 1.998 -2.108
H -0.715 -1.684 1.681
H 0.850 -1.592 0.869
H 0.850 2.223 0.782
H 0.082 1.827 -3.084
S -1.087 -2.671 -1.083
O -0.042 -0.273 -1.282
H -0.937 1.503 -0.763
H -0.888 0.770 1.733
H 0.650 0.316 2.446
H 0.189 -3.069 -1.009
C -0.799 -1.049 -0.364
H -1.802 -0.614 -0.258
H 1.824 0.822 0.323
C 0.069 1.079 -0.857
C -0.114 -1.093 0.991

S[C@H]1CCC[C@H](c2ccccc2)O1, C11H14OS

Rotational constants (GHz): 1.582, 0.379, 0.366

27
S[C@H]1CCC[C@H](c2ccccc2)O1
C 2.415 0.682 -0.562
H 0.673 0.182 1.369
C -3.091 0.974 -1.010
H 0.048 -2.101 0.686
H 2.856 2.430 0.968
H 2.477 -0.922 -1.942
C -3.882 0.872 0.129
H -1.109 0.799 -1.825
C -1.728 0.709 -0.944
H 3.875 -0.867 -0.867
C -1.938 0.249 1.406
H 2.777 1.370 -1.321
H -1.485 -0.021 2.352
S 3.235 1.148 1.015
C -3.303 0.508 1.339
H -3.536 1.263 -1.952
C 2.792 -0.752 -0.910
H -3.910 0.435 2.231
C 0.583 -1.458 -0.014
H 2.283 -2.763 -0.320
H -4.941 1.081 0.075
C -1.142 0.344 0.267
C 0.317 -0.001 0.349
O 1.022 0.871 -0.537
C 2.080 -1.743 0.003
H 2.460 -1.648 1.024
H 0.174 -1.643 -1.010

c1ccc(C[C@H]2CCCCO2)cc1, C12H16O

Rotational constants (GHz): 2.014, 0.396, 0.376

29
c1ccc(C[C@H]2CCCCO2)cc1
H 1.401 -0.351 0.251
C -0.300 1.175 -1.331
H -0.664 1.938 0.640
C 0.773 -0.347 1.143
H 1.255 2.503 -0.691
H 2.390 2.557 -2.881
H -1.716 -2.257 1.961
H -0.575 -0.089 -4.475
H 0.784 -2.489 1.315
H -2.061 1.180 -0.113
C -0.686 -0.194 0.743
H 1.054 0.523 1.744
H 1.482 1.255 -4.782
C -0.804 0.449 -2.412
C -0.980 1.106 0.009
C 0.987 1.231 -3.821
O -1.526 -0.206 1.888
H 0.236 -0.846 3.828
H 0.039 -2.591 3.664
H -1.707 -0.134 -2.284
C -0.167 0.475 -3.647
H 1.998 -1.701 2.309
C 0.969 -1.622 1.957
C -0.010 -1.644 3.124
C 1.496 1.961 -2.754
C -1.421 -1.421 2.611
H -0.965 -1.041 0.097
C 0.856 1.931 -1.519
H -2.138 -1.352 3.426

Br[C@H]1CO[C@H](Br)C1, C4H6Br2O

Rotational constants (GHz): 3.547, 0.433, 0.416

13
Br[C@H]1CO[C@H](Br)C1
H 0.124 -1.583 -0.790
O -0.790 1.278 -0.092
H -2.157 -0.143 0.444
H 0.895 0.087 1.613
C -0.164 -1.006 0.081
Br 1.203 1.132 -2.058
C 0.579 1.205 -0.159
Br -0.636 -2.326 1.422
H 1.014 2.119 0.224
C 0.961 -0.083 0.538
H -1.660 -0.182 -1.267
H 1.950 -0.451 0.286
C -1.320 -0.047 -0.241